## Electron affinities of radicals, computed (gas phase, 298.15 K, machine-learned potential, ±2 kJ/mol)

| radical | anion | electron affinity (kJ/mol) |
| --- | --- | --- |
| CC(C)CC1C[N]1 | CC(C)CC1C[N-]1 | 89 |
| C=CN[C](C=C)C(N)=O | C=CN[C-](C=C)C(N)=O | 155 |
| C=C[N]C(C=C)C(N)=O | C=C[N-]C(C=C)C(N)=O | 176 |
| C=CC(=O)[CH]C(C)C | C=CC(=O)[CH-]C(C)C | 189 |
| C=CNC(C=C)C([NH])=O | C=CNC(C=C)C([NH-])=O | 320 |